# Enthalpies of isomers, calculated (isolated molecules, 298.15 K)

## C11H21N4O2PS (±3 kJ/mol)

isomer,relative enthalpy (kJ/mol)
CP(C)[C@@]1(CN)CCCC[C@H]1S(=O)(=O)c1nc[nH]n1,0.0
CP(C)CN[C@@H]1C[C@@H]1/C=N/[C@H]1[C@@H](N)[C@H]([N+](=O)[O-])[C@H]1S,368.0

## C17H24N2S2 (±4 kJ/mol)

isomer,relative enthalpy (kJ/mol)
CSc1cccc(C#N)c1CS[C@@H]1CCCC[C@@H]1N(C)C,0.0
c1ccc(SC/N=N/[C@@H]2CCCC[C@@H]3SCC[C@@H]3C2)cc1,74.6

## C16H26N2 (±1.2 kJ/mol)

isomer,relative enthalpy (kJ/mol)
CN(C)[C@@H]1CC[C@@H](CN)C[C@H]1Cc1ccccc1,0.0
CN(C)[C@@H]1CC[C@@H](CN)C[C@@H]1Cc1ccccc1,7.3
CN(C)[C@@H]1CC[C@H](CN)C[C@H]1Cc1ccccc1,10.5
CN(C)[C@@H]1CC[C@H](CN)C[C@@H]1Cc1ccccc1,17.6

## C8H14N2O2 (±0.9 kJ/mol)

isomer,relative enthalpy (kJ/mol)
NC(=O)[C@@H]1CCC[C@@H](C(N)=O)C1,0.0
NC(=O)[C@@H]1CCC[C@H](C(N)=O)C1,4.8

## C14H13NO2 (±1.1 kJ/mol)

isomer,relative enthalpy (kJ/mol)
CC(=O)O/C=C(\c1ccc(C#N)cc1)C1CC1,0.0
CC(=O)O/C=C(/c1ccc(C#N)cc1)C1CC1,0.3

## C15H26N2O (±1.2 kJ/mol)

isomer,relative enthalpy (kJ/mol)
NC(=O)[C@@H]1NCC[C@@H]2[C@H]3CCCC[C@H]3CCC[C@@H]21,0.0
NC(=O)[C@@H]1NCC[C@@H]2[C@@H]3CCCC[C@H]3CCC[C@H]21,1.2
NC(=O)[C@@H]1NCC[C@@H]2[C@H]1CCC[C@H]1CCCC[C@@H]12,17.4
NC(=O)[C@@H]1NCC[C@@H]2[C@@H]3CCCC[C@@H]3CCC[C@@H]21,27.3

## C9H18O2Si (±2 kJ/mol)

isomer,relative enthalpy (kJ/mol)
CCCC(=O)C(=O)C[Si](C)(C)C,0.0
CCCC(=O)/C=C(\O)[Si](C)(C)C,10.7
CC(=O)C[C@@H](O)/C=C/[Si](C)(C)C,54.9
C=CO[C@@H](/C=C/CO)[Si](C)(C)C,181.3
C=CO[C@@H](/C=C/[Si](C)(C)C)OC,184.8

## C8H10F3NO2 (±3 kJ/mol)

isomer,relative enthalpy (kJ/mol)
NC[C@@H](COC(F)(F)F)c1ccco1,0.0
C#CCC/N=C(\COC(F)(F)F)OC,172.0